Conformers, computed (gas phase, atoms numbered as in the SMILES, hydrogens last, machine-learned potential, ±0.004 eV):

CC(=O)O[C@H](CB(O)O)Oc1ccccc1:

{"conformer": "1", "shape": "C1-C2-O4-C5 -178°; C2-O4-C5-C6 -112°; O4-C5-C6-B7 -174°; C5-C6-B7-O8 -149°; C6-B7-O8-H23 -177°", "energy_above_the_lowest_ev": 0.000}
{"conformer": "2", "shape": "C1-C2-O4-C5 -177°; C2-O4-C5-C6 -106°; O4-C5-C6-B7 -57°; C5-C6-B7-O8 -156°; C6-B7-O8-H23 -178°", "energy_above_the_lowest_ev": 0.015}
{"conformer": "3", "shape": "C1-C2-O4-C5 -176°; C2-O4-C5-C6 -96°; O4-C5-C6-B7 179°; C5-C6-B7-O8 144°; C6-B7-O8-H23 -3°", "energy_above_the_lowest_ev": 0.103}
{"conformer": "4", "shape": "C1-C2-O4-C5 -179°; C2-O4-C5-C6 -86°; O4-C5-C6-B7 -177°; C5-C6-B7-O8 -80°; C6-B7-O8-H23 179°", "energy_above_the_lowest_ev": 0.404}

CC(C)([C@H](Cl)S(C)(=O)=O)[C@@H]1CCCC[C@@H]1O:

{"conformer": "1", "shape": "C1-C2-C4-Cl5 -53°; C2-C4-S6-C7 -177°; C1-C2-C10-C11 54°; C14-C15-O16-H37 -59°; C2 on C10 equatorial; O16 on C15 axial", "energy_above_the_lowest_ev": 0.000}
{"conformer": "2", "shape": "C1-C2-C4-Cl5 53°; C2-C4-S6-C7 -83°; C1-C2-C10-C11 166°; C14-C15-O16-H37 53°; C2 on C10 equatorial; O16 on C15 axial", "energy_above_the_lowest_ev": 0.138}
{"conformer": "3", "shape": "C1-C2-C4-Cl5 -62°; C2-C4-S6-C7 171°; C1-C2-C10-C11 68°; C14-C15-O16-H37 50°", "energy_above_the_lowest_ev": 0.198}
{"conformer": "4", "shape": "C1-C2-C4-Cl5 70°; C2-C4-S6-C7 -172°; C1-C2-C10-C11 -68°; C14-C15-O16-H37 51°", "energy_above_the_lowest_ev": 0.234}
{"conformer": "5", "shape": "C1-C2-C4-Cl5 45°; C2-C4-S6-C7 171°; C1-C2-C10-C11 -66°; C14-C15-O16-H37 51°", "energy_above_the_lowest_ev": 0.255}

CC(C)([C@H]1CCCC[C@H]1O)[C@H](Cl)S(C)(=O)=O:

{"conformer": "1", "shape": "C1-C2-C4-C5 49°; C8-C9-O10-H33 85°; C1-C2-C11-Cl12 59°; C2-C11-S13-C14 169°; C2 on C4 equatorial; O10 on C9 axial; hydrogen bond O10-H···O16 1.94 Å", "energy_above_the_lowest_ev": 0.000}
{"conformer": "2", "shape": "C1-C2-C4-C5 74°; C8-C9-O10-H33 62°; C1-C2-C11-Cl12 60°; C2-C11-S13-C14 177°; C2 on C4 equatorial; O10 on C9 axial", "energy_above_the_lowest_ev": 0.004}
{"conformer": "3", "shape": "C1-C2-C4-C5 60°; C8-C9-O10-H33 -61°; C1-C2-C11-Cl12 -160°; C2-C11-S13-C14 -169°; C2 on C4 equatorial; O10 on C9 axial", "energy_above_the_lowest_ev": 0.025}
{"conformer": "4", "shape": "C1-C2-C4-C5 -60°; C8-C9-O10-H33 47°; C1-C2-C11-Cl12 -46°; C2-C11-S13-C14 -171°; C2 on C4 equatorial; O10 on C9 axial", "energy_above_the_lowest_ev": 0.062}
{"conformer": "5", "shape": "C1-C2-C4-C5 -32°; C8-C9-O10-H33 -54°; C1-C2-C11-Cl12 -169°; C2-C11-S13-C14 82°; C2 on C4 equatorial; O10 on C9 axial", "energy_above_the_lowest_ev": 0.096}

CC(C)([C@H]1CCCC[C@@H]1O)[C@H](Cl)S(C)(=O)=O:

{"conformer": "1", "shape": "C1-C2-C4-C5 -74°; C8-C9-O10-H33 -61°; C1-C2-C11-Cl12 -54°; C2-C11-S13-C14 -175°; C2 on C4 equatorial; O10 on C9 equatorial", "energy_above_the_lowest_ev": 0.000}
{"conformer": "2", "shape": "C1-C2-C4-C5 -83°; C8-C9-O10-H33 166°; C1-C2-C11-Cl12 53°; C2-C11-S13-C14 175°; hydrogen bond O10-H···O15 1.96 Å", "energy_above_the_lowest_ev": 0.123}
{"conformer": "3", "shape": "C1-C2-C4-C5 -78°; C8-C9-O10-H33 45°; C1-C2-C11-Cl12 167°; C2-C11-S13-C14 -178°; C2 on C4 equatorial; O10 on C9 equatorial", "energy_above_the_lowest_ev": 0.124}
{"conformer": "4", "shape": "C1-C2-C4-C5 42°; C8-C9-O10-H33 54°; C1-C2-C11-Cl12 52°; C2-C11-S13-C14 174°", "energy_above_the_lowest_ev": 0.132}

O=C[C@H](O)CO:

{"conformer": "1", "shape": "O1-C2-C3-O4 -6°; C2-C3-O4-H9 10°; C2-C3-C5-O6 60°; C3-C5-O6-H12 54°; hydrogen bond O4-H···O1 2.05 Å", "energy_above_the_lowest_ev": 0.000}
{"conformer": "2", "shape": "O1-C2-C3-O4 3°; C2-C3-O4-H9 -3°; C2-C3-C5-O6 179°; C3-C5-O6-H12 -53°; hydrogen bond O4-H···O1 2.06 Å", "energy_above_the_lowest_ev": 0.049}
{"conformer": "3", "shape": "O1-C2-C3-O4 129°; C2-C3-O4-H9 -83°; C2-C3-C5-O6 65°; C3-C5-O6-H12 -76°; hydrogen bond O4-H···O6 2.28 Å", "energy_above_the_lowest_ev": 0.083}
{"conformer": "4", "shape": "O1-C2-C3-O4 -1°; C2-C3-O4-H9 2°; C2-C3-C5-O6 -64°; C3-C5-O6-H12 -176°; hydrogen bond O4-H···O1 2.03 Å", "energy_above_the_lowest_ev": 0.094}
{"conformer": "5", "shape": "O1-C2-C3-O4 177°; C2-C3-O4-H9 -83°; C2-C3-C5-O6 70°; C3-C5-O6-H12 179°; hydrogen bond O4-H···O6 2.18 Å", "energy_above_the_lowest_ev": 0.141}

CC(C)c1ccc(CCO)o1:

{"conformer": "1", "shape": "C1-C2-C4-C5 -120°; C6-C7-C8-C9 118°; C7-C8-C9-O10 70°; C8-C9-O10-H25 -50°", "energy_above_the_lowest_ev": 0.000}
{"conformer": "2", "shape": "C1-C2-C4-C5 -4°; C6-C7-C8-C9 118°; C7-C8-C9-O10 70°; C8-C9-O10-H25 -51°", "energy_above_the_lowest_ev": 0.000}
{"conformer": "3", "shape": "C1-C2-C4-C5 116°; C6-C7-C8-C9 -103°; C7-C8-C9-O10 63°; C8-C9-O10-H25 -53°", "energy_above_the_lowest_ev": 0.002}
{"conformer": "4", "shape": "C1-C2-C4-C5 118°; C6-C7-C8-C9 -119°; C7-C8-C9-O10 -70°; C8-C9-O10-H25 52°", "energy_above_the_lowest_ev": 0.012}